Conformers (computed, gas phase, atoms numbered as in the SMILES, hydrogens last, ±0.4 kJ/mol):

CS(=O)(=O)C/C(O)=C/c1ccc(N)cc1

conformer: shape | ΔE (kJ/mol)
1: C1-S2-C5-C6 -60°; S2-C5-C6-O7 -59°; C5-C6-O7-H21 24°; C6-C8-C9-C10 -1°; C11-C12-N13-H25 -25°; hydrogen bond O7-H···O4 1.92 Å | 0.00
2: C1-S2-C5-C6 -60°; S2-C5-C6-O7 -59°; C5-C6-O7-H21 24°; C6-C8-C9-C10 -2°; C11-C12-N13-H25 27°; hydrogen bond O7-H···O4 1.92 Å | 0.17
3: C1-S2-C5-C6 59°; S2-C5-C6-O7 -87°; C5-C6-O7-H21 174°; C6-C8-C9-C10 -45°; C11-C12-N13-H25 157° | 12.19
4: C1-S2-C5-C6 54°; S2-C5-C6-O7 -92°; C5-C6-O7-H21 173°; C6-C8-C9-C10 135°; C11-C12-N13-H25 -157° | 12.32

C=C(/C=C\CO)C(C)C

1: C1-C2-C3-C4 -45°; C3-C4-C5-O6 -135°; C4-C5-O6-H16 61°; C1-C2-C7-C8 117° | 0.00
2: C1-C2-C3-C4 -45°; C3-C4-C5-O6 -136°; C4-C5-O6-H16 59°; C1-C2-C7-C8 -115° | 0.79
3: C1-C2-C3-C4 -42°; C3-C4-C5-O6 -146°; C4-C5-O6-H16 -177°; C1-C2-C7-C8 -115° | 3.90
4: C1-C2-C3-C4 56°; C3-C4-C5-O6 -113°; C4-C5-O6-H16 55°; C1-C2-C7-C8 110° | 6.82

[N-]=[N+]=N[C@H]1C[C@H](S)CO1

1: N2-N3-C4-C5 -173°; C5-C6-S7-H14 -59° | 0.00
2: N2-N3-C4-C5 179°; C5-C6-S7-H14 -64° | 1.70
3: N2-N3-C4-C5 -177°; C5-C6-S7-H14 179° | 4.46

[N-]=[N+]=N[C@H]1C[C@@H](S)CO1

1: N2-N3-C4-C5 -174°; C5-C6-S7-H14 55° | 0.00
2: N2-N3-C4-C5 180°; C5-C6-S7-H14 57° | 0.75
3: N2-N3-C4-C5 180°; C5-C6-S7-H14 -174° | 1.77
4: N2-N3-C4-C5 -160°; C5-C6-S7-H14 -161° | 8.72

NN[C@@H]1C[C@](NO)(C(N)=O)C1

1: H12-N1-N2-C3 33°; N1-N2-C3-C4 177°; C4-C5-N6-O7 169°; C5-N6-O7-H19 64°; C4-C5-C8-N9 -54°; hydrogen bond O7-H···O10 2.00 Å | 0.00
2: H12-N1-N2-C3 81°; N1-N2-C3-C4 172°; C4-C5-N6-O7 -64°; C5-N6-O7-H19 129°; C4-C5-C8-N9 -33° | 14.22
3: H12-N1-N2-C3 31°; N1-N2-C3-C4 -178°; C4-C5-N6-O7 -57°; C5-N6-O7-H19 -112°; C4-C5-C8-N9 158° | 17.02
4: H12-N1-N2-C3 33°; N1-N2-C3-C4 -63°; C4-C5-N6-O7 47°; C5-N6-O7-H19 126°; C4-C5-C8-N9 154° | 17.31
5: H12-N1-N2-C3 -156°; N1-N2-C3-C4 178°; C4-C5-N6-O7 168°; C5-N6-O7-H19 -121°; C4-C5-C8-N9 141°; hydrogen bond N9-H···O7 1.98 Å | 20.66

NN[C@@H]1C[C@@](NO)(C(N)=O)C1

1: H12-N1-N2-C3 85°; N1-N2-C3-C4 -77°; C4-C5-N6-O7 55°; C5-N6-O7-H19 116°; C4-C5-C8-N9 -160° | 0.00
2: H12-N1-N2-C3 86°; N1-N2-C3-C4 169°; C4-C5-N6-O7 54°; C5-N6-O7-H19 115°; C4-C5-C8-N9 -159° | 2.12
3: H12-N1-N2-C3 -32°; N1-N2-C3-C4 168°; C4-C5-N6-O7 76°; C5-N6-O7-H19 -124°; C4-C5-C8-N9 -123°; hydrogen bond N9-H···O7 1.99 Å | 4.35
4: H12-N1-N2-C3 161°; N1-N2-C3-C4 -78°; C4-C5-N6-O7 -154°; C5-N6-O7-H19 -148°; C4-C5-C8-N9 -165°; hydrogen bond N9-H···O7 2.06 Å | 5.82
5: H12-N1-N2-C3 31°; N1-N2-C3-C4 -178°; C4-C5-N6-O7 71°; C5-N6-O7-H19 -122°; C4-C5-C8-N9 -121°; hydrogen bond N9-H···O7 1.98 Å | 5.87